**Computed isomers (isolated molecules, 298.15 K)**

**C10H9FS (±0.01 eV)**

| isomer | enthalpy above the lowest of these (eV) |
| --- | --- |
| C=C(S)/C=C\c1ccc(F)cc1 | 0.194 |
| C=C(S)/C=C/c1ccc(F)cc1 | 0.000 |

**C11H12S (±0.02 eV)**

| isomer | enthalpy above the lowest of these (eV) |
| --- | --- |
| CC(C)c1scc2ccccc12 | 0.400 |
| c1ccc2c(c1)C[C@@H]1CCS[C@H]21 | 0.028 |
| c1ccc2c(c1)S[C@@H]1CCC[C@H]21 | 0.000 |

**C5H7NO4 (±0.009 eV)**

| isomer | enthalpy above the lowest of these (eV) |
| --- | --- |
| COC(=O)[C@@H]1C[C@@H]1[N+](=O)[O-] | 0.193 |
| COC(=O)[C@@H]1C[C@H]1[N+](=O)[O-] | 0.000 |

**C11H14O2 (±0.01 eV)**

| isomer | enthalpy above the lowest of these (eV) |
| --- | --- |
| CO/C=C(/C)c1ccc(OC)cc1 | 0.028 |
| CO/C=C(\C)c1ccc(OC)cc1 | 0.000 |

**C5H9F3N5OP (±0.011 eV)**

| isomer | enthalpy above the lowest of these (eV) |
| --- | --- |
| NNC[P@@](CF)[C@H](c1nnno1)C(F)F | 0.037 |
| NNC[P@@](CF)[C@@H](c1nnno1)C(F)F | 0.000 |

**C6H12N2S (±0.008 eV)**

| isomer | enthalpy above the lowest of these (eV) |
| --- | --- |
| C1NC[C@@H]2CCS[C@H]2N1 | 0.081 |
| C1NC[C@@H]2CCS[C@@H]2N1 | 0.000 |